# Conformers (calculated, gas phase, atoms numbered as in the SMILES, hydrogens last, ±0.1 kcal/mol)

## O=C1OC[C@@H]([SiH3])[C@@H]1C(F)F

| conformer | shape | energy above the lowest (kcal/mol) |
| --- | --- | --- |
| 1 | C5-C7-C8-F9 69° | 0.00 |
| 2 | C5-C7-C8-F9 67° | 1.20 |
| 3 | C5-C7-C8-F9 50° | 2.12 |
| 4 | C5-C7-C8-F9 175° | 3.67 |
| 5 | C5-C7-C8-F9 -60° | 3.98 |

## O=C1OC[C@@H]([SiH3])[C@H]1C(F)F

| conformer | shape | energy above the lowest (kcal/mol) |
| --- | --- | --- |
| 1 | C5-C7-C8-F9 -65° | 0.00 |
| 2 | C5-C7-C8-F9 -64° | 1.01 |
| 3 | C5-C7-C8-F9 60° | 2.96 |
| 4 | C5-C7-C8-F9 -168° | 3.01 |
| 5 | C5-C7-C8-F9 69° | 4.40 |

## O=C1OC[C@@H]([SiH3])[C@H]1F

| conformer | shape | energy above the lowest (kcal/mol) |
| --- | --- | --- |
| 1 | differs in other angles | 0.00 |
| 2 | differs in other angles | 0.94 |

## O=C1OC[C@@H](c2ccc(C(F)(F)F)cc2)[C@@H]1Br

| conformer | shape | energy above the lowest (kcal/mol) |
| --- | --- | --- |
| 1 | C4-C5-C6-C7 34°; C8-C9-C10-F11 -150° | 0.00 |
| 2 | C4-C5-C6-C7 56°; C8-C9-C10-F11 32° | 0.81 |
| 3 | C4-C5-C6-C7 117°; C8-C9-C10-F11 -30° | 1.49 |

## O=C1OC[C@@H](c2ccc(C(F)(F)F)cc2)[C@H]1Br

| conformer | shape | energy above the lowest (kcal/mol) |
| --- | --- | --- |
| 1 | C4-C5-C6-C7 -7°; C8-C9-C10-F11 31° | 0.00 |
| 2 | C4-C5-C6-C7 -144°; C8-C9-C10-F11 -26° | 0.72 |

## O=C1OC[C@@H](c2ccc(C(F)(F)F)cc2)[C@H]1Cl

| conformer | shape | energy above the lowest (kcal/mol) |
| --- | --- | --- |
| 1 | C4-C5-C6-C7 171°; C8-C9-C10-F11 -152° | 0.00 |
| 2 | C4-C5-C6-C7 36°; C8-C9-C10-F11 156° | 0.12 |